Computed conformers (gas phase, atoms numbered as in the SMILES, hydrogens last, ±0.1 kcal/mol)

CN(C)[C@@H]1C(=O)NC(=O)[C@@H]1P(C)C

conformer  shape                                   energy above the lowest (kcal/mol)
1          C1-N2-C4-C5 -80°; C8-C10-P11-C12 73°    0.00
2          C1-N2-C4-C5 -55°; C8-C10-P11-C12 53°    0.68
3          C1-N2-C4-C5 -88°; C8-C10-P11-C12 -37°   2.42
4          C1-N2-C4-C5 -172°; C8-C10-P11-C12 -37°  3.15

CN(C)[C@@H]1C(=O)NC(=O)[C@H]1P(C)C

conformer  shape                                   energy above the lowest (kcal/mol)
1          C1-N2-C4-C5 -76°; C8-C10-P11-C12 41°    0.00
2          C1-N2-C4-C5 48°; C8-C10-P11-C12 -73°    0.39
3          C1-N2-C4-C5 -173°; C8-C10-P11-C12 -61°  1.47
4          C1-N2-C4-C5 -55°; C8-C10-P11-C12 43°    1.54
5          C1-N2-C4-C5 49°; C8-C10-P11-C12 68°     2.10

CCCc1ccc([N+](=O)[O-])cc1

conformer  shape                                                  energy above the lowest (kcal/mol)
1          C1-C2-C3-C4 180°; C2-C3-C4-C5 89°; C6-C7-N8-O9 0°      0.00
2          C1-C2-C3-C4 -64°; C2-C3-C4-C5 104°; C6-C7-N8-O9 -180°  0.08

NCCNc1ncc(C(F)(F)F)cc1Cl

conformer  shape                                                                                      energy above the lowest (kcal/mol)
1          H16-N1-C2-C3 72°; N1-C2-C3-N4 55°; C2-C3-N4-C5 170°; C3-N4-C5-N6 -9°; C7-C8-C9-F10 101°    0.00
2          H16-N1-C2-C3 78°; N1-C2-C3-N4 60°; C2-C3-N4-C5 92°; C3-N4-C5-N6 14°; C7-C8-C9-F10 1°       0.80
3          H16-N1-C2-C3 -74°; N1-C2-C3-N4 60°; C2-C3-N4-C5 79°; C3-N4-C5-N6 6°; C7-C8-C9-F10 63°      1.44
4          H16-N1-C2-C3 64°; N1-C2-C3-N4 -59°; C2-C3-N4-C5 100°; C3-N4-C5-N6 -4°; C7-C8-C9-F10 -121°  1.78
5          H16-N1-C2-C3 173°; N1-C2-C3-N4 177°; C2-C3-N4-C5 -80°; C3-N4-C5-N6 -2°; C7-C8-C9-F10 20°   1.81

CO[C@@H]1CCN(C(=O)O)[C@@H]1F

conformer  shape                                                    energy above the lowest (kcal/mol)
1          C1-O2-C3-C4 -178°; C5-N6-C7-O8 1°; N6-C7-O9-H20 180°     0.00
2          C1-O2-C3-C4 -179°; C5-N6-C7-O8 177°; N6-C7-O9-H20 -180°  0.26
3          C1-O2-C3-C4 -71°; C5-N6-C7-O8 2°; N6-C7-O9-H20 180°      1.16
4          C1-O2-C3-C4 -71°; C5-N6-C7-O8 178°; N6-C7-O9-H20 -180°   1.66
5          C1-O2-C3-C4 -159°; C5-N6-C7-O8 -8°; N6-C7-O9-H20 180°    3.02

CO[C@@H]1CCN(C(=O)O)[C@H]1F

conformer  shape                                                    energy above the lowest (kcal/mol)
1          C1-O2-C3-C4 -169°; C5-N6-C7-O8 3°; N6-C7-O9-H20 -180°    0.00
2          C1-O2-C3-C4 -170°; C5-N6-C7-O8 -172°; N6-C7-O9-H20 180°  0.00
3          C1-O2-C3-C4 -81°; C5-N6-C7-O8 3°; N6-C7-O9-H20 -180°     0.34
4          C1-O2-C3-C4 -82°; C5-N6-C7-O8 -174°; N6-C7-O9-H20 180°   0.66
5          C1-O2-C3-C4 -170°; C5-N6-C7-O8 2°; N6-C7-O9-H20 179°     1.90